## Calculated tautomers (gas phase, 298.15 K, from a machine-learned potential, ±0.016 eV)

tautomer A,tautomer B,ΔH (A to B) (eV),ΔG (A to B) (eV)
C=C(O)SC,CSC(C)=O,-0.936,-0.964
CSC=C(O)C1CC1,CSCC(=O)C1CC1,-0.417,-0.423
CSCC(O)=C1CC1,CSCC(=O)C1CC1,-0.977,-0.976
CSCC(O)=CC#N,CSCC(=O)CC#N,-0.131,-0.160
CSC=C(O)CC#N,CSCC(=O)CC#N,-0.234,-0.244
C=C(O)OC(=O)CSC,CSCC(=O)OC(C)=O,-0.825,-0.857
CSC=C(O)OC(C)=O,CSCC(=O)OC(C)=O,-0.752,-0.748
C=C(O)OC(O)=CSC,CSCC(=O)OC(C)=O,-1.890,-1.907
CSC=C(O)P(C)C,CSCC(=O)P(C)C,-0.236,-0.240
CSCC(=N)O,CSCC(N)=O,-0.519,-0.538
CSC=C(N)O,CSCC(N)=O,-0.866,-0.870
C[Si](C)(C)C=C(O)F,C[Si](C)(C)CC(=O)F,-1.008,-0.998
N#CC(=O)C=CO,N#CC(=O)CC=O,0.273,0.213
N#CC(O)=CC=O,N#CC(=O)CC=O,0.253,0.187
N#CC(=O)CC=C(O)O,N#CC(=O)CCC(=O)O,-1.035,-1.058
N#CC(O)=CCC(=O)O,N#CC(=O)CCC(=O)O,-0.347,-0.342
N#CC(O)=CC=C(O)O,N#CC(=O)CCC(=O)O,-1.044,-1.065
N#CC=C(O)C(F)(F)F,N#CCC(=O)C(F)(F)F,-0.027,-0.053
N#CC=C(O)CB(O)O,N#CCC(=O)CB(O)O,-0.166,-0.180
N#CCC(O)=CB(O)O,N#CCC(=O)CB(O)O,-0.235,-0.252
N#CC=C(O)CC#N,N#CCC(=O)CC#N,-0.077,-0.081